# Proton affinities, calculated (gas phase, 298.15 K, machine-learned potential, ±0.5 kcal/mol)

## C=C(C)CC(O)=NC

ion formed: atom | proton affinity (kcal/mol)
C=C(C)CC(O)=[NH+]C: N | 231.9

## C=CCC(=NC)C(=C)C

C=CCC(=[NH+]C)C(=C)C: N | 233.1

## C=CCC(C)=NC

C=CCC(C)=[NH+]C: N | 231.2

## C=CCC(CSC)=NC

C=CCC(CSC)=[NH+]C: N | 232.7
C=CCC(C[SH+]C)=NC: S | 208.7

## C=CCC(N)=NC

C=CCC(N)=[NH+]C: N | 240.5

## C=CCCC(C=O)=NC

C=CCCC(C=O)=[NH+]C: N | 220.7
C=CCCC(C=[OH+])=NC: O | 200.2

## CC#CCC(CC)=NC

CC#CCC(CC)=[NH+]C: N | 233.9

## CC#CCC(CN)=NC

CC#CCC(CN)=[NH+]C: N | 238.8
CC#CCC(C[NH3+])=NC: N | 231.3